**Tautomers, calculated (isolated molecules, 298.15 K, machine-learned potential, ±0.5 kcal/mol)**

| tautomer A | tautomer B | ΔH (A to B) (kcal/mol) | ΔG (A to B) (kcal/mol) |
| --- | --- | --- | --- |
| N=C1C=CC(C(N)=CF)C=C1 | N=C(CF)c1ccc(N)cc1 | -30.2 | -29.9 |
| N=C1C=CC(=C(N)CF)C=C1 | N=C(CF)c1ccc(N)cc1 | -19.0 | -18.6 |
| NC(=CF)c1ccc(N)cc1 | N=C(CF)c1ccc(N)cc1 | -3.1 | -2.9 |
| N=C1C=CC(C(=N)CF)C=C1 | N=C(CF)c1ccc(N)cc1 | -28.6 | -28.2 |
| CC(O)=CC(c1ccccc1)C1CCC1 | CC(=O)CC(c1ccccc1)C1CCC1 | -9.8 | -10.2 |
| C=C(O)CC(c1ccccc1)C1CCC1 | CC(=O)CC(c1ccccc1)C1CCC1 | -12.3 | -12.9 |